Computed conformers (isolated molecules, atoms numbered as in the SMILES, hydrogens last, machine-learned potential, ±0.4 kJ/mol)

O=Cc1c[nH]c(CO)n1

conformer: shape | relative energy (kJ/mol)
1: O1-C2-C3-C4 0°; N5-C6-C7-O8 3°; C6-C7-O8-H15 -179° | 0.0
2: O1-C2-C3-C4 0°; N5-C6-C7-O8 34°; C6-C7-O8-H15 73° | 0.3

O=Cc1c[nH]c(F)n1

1: O1-C2-C3-C4 0° | 0.0
2: O1-C2-C3-C4 180° | 10.8

O=Cc1c[nH]c(O)n1

1: O1-C2-C3-C4 0°; N5-C6-O7-H12 180° | 0.0
2: O1-C2-C3-C4 180°; N5-C6-O7-H12 180° | 8.1
3: O1-C2-C3-C4 0°; N5-C6-O7-H12 1° | 27.6

O=Cc1c[nH]c(S)n1

1: O1-C2-C3-C4 0°; N5-C6-S7-H12 -180° | 0.0
2: O1-C2-C3-C4 0°; N5-C6-S7-H12 2° | 6.2
3: O1-C2-C3-C4 180°; N5-C6-S7-H12 -180° | 10.2
4: O1-C2-C3-C4 -180°; N5-C6-S7-H12 -1° | 17.7

O=Cc1nc(Br)c[nH]1

1: O1-C2-C3-N4 -180° | 0.0
2: O1-C2-C3-N4 0° | 27.6

O=Cc1nc(C2CC2)c[nH]1

1: O1-C2-C3-N4 -180°; N4-C5-C6-C7 -35° | 0.0
2: O1-C2-C3-N4 -180°; N4-C5-C6-C7 145° | 7.6
3: O1-C2-C3-N4 0°; N4-C5-C6-C7 -145° | 34.3
4: O1-C2-C3-N4 0°; N4-C5-C6-C7 -111° | 36.8